Proton affinity by substituent (calculated, isolated molecules, 298.15 K, ±2 kJ/mol)

| substituent | molecule | product | proton affinity (kJ/mol) |
| --- | --- | --- | --- |
| trifluoromethyl | OB(O)OCC(F)(F)F | OB([OH2+])OCC(F)(F)F | 733 |
| dimethylphosphino | CP(C)COB(O)O | CP(C)COB(O)[OH2+] | 761 |
| allyl | C=CCCOB(O)O | C=CCCOB(O)[OH2+] | 778 |
| phenoxy | OB(O)OCOc1ccccc1 | OB([OH2+])OCOc1ccccc1 | 782 |
| methoxycarbonyl | COC(=O)COB(O)O | COC(=O)COB(O)[OH2+] | 787 |
| 2-thienyl | OB(O)OCc1cccs1 | OB([OH2+])OCc1cccs1 | 794 |
| 4-methylphenyl | Cc1ccc(COB(O)O)cc1 | Cc1ccc(COB(O)[OH2+])cc1 | 804 |
| 4-methoxyphenyl | COc1ccc(COB(O)O)cc1 | COc1ccc(COB(O)[OH2+])cc1 | 807 |